Isomers, calculated (gas phase, 298.15 K):

C6H10O2S (±0.19 kcal/mol)

isomer	relative enthalpy (kcal/mol)
CC(=O)[C@@H]1CO[C@@H](S)C1	0.0
CC(=O)[C@@H]1CO[C@H](S)C1	0.2

C8H13OP (±0.2 kcal/mol)

isomer	relative enthalpy (kcal/mol)
CC#C/C=C/OCP(C)C	0.0
CC#C/C=C\OCP(C)C	0.9

C14H17BrClN5O3 (±0.3 kcal/mol)

isomer	relative enthalpy (kcal/mol)
NC(=O)[C@@H]1CCC[C@](Cl)(C(N)=O)C[C@H]1C(=O)Cc1nncnc1Br	0.0
NC(=O)[C@@H]1CCC[C@@](Cl)(C(N)=O)C[C@H]1C(=O)Cc1nncnc1Br	1.8
NC(=O)[C@@H]1CCC[C@@](Cl)(C(N)=O)C[C@@H]1C(=O)Cc1nncnc1Br	2.1
NC(=O)[C@@H]1CCC[C@](Cl)(C(N)=O)C[C@@H]1C(=O)Cc1nncnc1Br	4.0

C5H3ClOS (±0.4 kcal/mol)

isomer	relative enthalpy (kcal/mol)
O=Cc1cscc1Cl	0.0
O=Cc1ccc(Cl)s1	0.3

C16H15F3N2O2 (±1 kcal/mol)

isomer	relative enthalpy (kcal/mol)
COC(=O)c1c(C)cc(C)cc1Nc1ncccc1C(F)(F)F	0.0
CC(=O)NC(F)(F)c1cc([C@@H](O)c2ccccc2)c(F)cc1N	3.0
CC(C)(C)c1ncncc1OC(=O)c1ccc(C(F)(F)F)cc1	5.8

C8H10ClNO2 (±0.2 kcal/mol)

isomer	relative enthalpy (kcal/mol)
O[C@H](CCl)[C@@H](O)c1ccncc1	0.0
O[C@@H](CCl)[C@@H](O)c1ccncc1	0.7

C9H13NO3 (±0.2 kcal/mol)

isomer	relative enthalpy (kcal/mol)
O=C(O)CCC(=O)/N=C/C1CCC1	0.0
O=C(O)CCC(=O)/N=C\C1CCC1	0.5

C7H9ClO3 (±0.2 kcal/mol)

isomer	relative enthalpy (kcal/mol)
COC(=O)[C@@H]1CC[C@@H](Cl)C1=O	0.0
COC(=O)[C@@H]1CC[C@H](Cl)C1=O	0.8